Computed bonds broken and formed (gas phase, 298.15 K, bond dissociation enthalpies in kJ/mol, ±3 kJ/mol):

CC(=O)NCC(=O)C=CCBr + hydrogen chloride, Cl -> CC(=O)NCC(=O)Cl + C=CCBr: ΔH 24.1 kJ/mol
  broken: C-C in CC(=O)NCC(=O)C=CCBr 414.4, Cl-H in hydrogen chloride, Cl 431.1
  formed: C-Cl in CC(=O)NCC(=O)Cl 354.0, C-H in C=CCBr 467.4

CC(=O)NCC(=O)C=CCC(F)(F)F + bromine, BrBr -> FC(F)(F)CBr + CC(=O)NCC(=O)C=CBr: ΔH 3.3 kJ/mol
  broken: C-C in CC(=O)NCC(=O)C=CCC(F)(F)F 433.0, Br-Br in bromine, BrBr 192.5
  formed: C-Br in FC(F)(F)CBr 288.2, C-Br in CC(=O)NCC(=O)C=CBr 334.0

CC(=O)NCC(=O)C=CCC(N)=O + hydrogen peroxide, OO -> NC(=O)CC=CO + CC(=O)NCC(=O)O: ΔH -312.6 kJ/mol
  broken: C-C in CC(=O)NCC(=O)C=CCC(N)=O 417.4, O-O in hydrogen peroxide, OO 209.5
  formed: C-O in NC(=O)CC=CO 476.5, C-O in CC(=O)NCC(=O)O 463.0